Calculated positions (nm) and forces (kJ/mol/nm, ±9), one bond to hydrogen stretched or pressed. Atoms in the order of the SMILES, hydrogens last

| molecule | bond | relaxed length (nm) | length (nm) | force on H, away from its neighbour (kJ/mol/nm) | energy above the relaxed shape (kJ/mol) |
| --- | --- | --- | --- | --- | --- |
| C(=C/[C@H]1C[C@H]1Oc1ccccc1)/C1CCC1 | C14–H29 | 0.1090 | 0.1199 | -2521 | 15.3 |
| N/N=C\C(F)F | C3–H9 | 0.1081 | 0.0994 | 3783 | 15.1 |
| C=C[C@H](C=O)N/C=C\CN | C2–H13 | 0.1082 | 0.1297 | -3980 | 52.5 |
| Cc1ccc(CC#Cc2ccccc2)cc1 | C15–H29 | 0.1083 | 0.1299 | -4006 | 53.1 |
| CC(=O)N/C=N\CF | C1–H11 | 0.1089 | 0.1001 | 3640 | 14.6 |
| FCC1=NCCO1 | C5–H11 | 0.1086 | 0.1412 | -4320 | 95.7 |

C(=C/[C@H]1C[C@H]1Oc1ccccc1)/C1CCC1

| atom | x (nm) | y (nm) | z (nm) | Fx (kJ/mol/nm) | Fy (kJ/mol/nm) | Fz (kJ/mol/nm) |
| --- | --- | --- | --- | --- | --- | --- |
| C1 | -0.1018 | -0.1455 | 0.0481 | -50 | 33 | 32 |
| C2 | -0.1765 | -0.0361 | 0.0291 | 5 | -18 | -22 |
| C3 | -0.1936 | 0.0358 | -0.0987 | 1 | -3 | 18 |
| C4 | -0.3067 | 0.1360 | -0.1117 | -1 | -5 | -2 |
| C5 | -0.1669 | 0.1846 | -0.1027 | -11 | 3 | 12 |
| O6 | -0.1334 | 0.2497 | 0.0161 | 15 | -9 | 9 |
| C7 | -0.0026 | 0.2410 | 0.0555 | -12 | 9 | -23 |
| C8 | 0.0300 | 0.3111 | 0.1715 | 16 | 5 | 18 |
| C9 | 0.1598 | 0.3075 | 0.2199 | 7 | 1 | 9 |
| C10 | 0.2582 | 0.2346 | 0.1532 | -13 | 21 | 29 |
| C11 | 0.2247 | 0.1657 | 0.0377 | 17 | -10 | -38 |
| C12 | 0.0946 | 0.1683 | -0.0123 | -5 | -14 | 11 |
| C13 | -0.0181 | -0.2157 | -0.0525 | 56 | -38 | 113 |
| C14 | 0.1351 | -0.2218 | -0.0272 | 388 | -31 | 2226 |
| C15 | 0.1345 | -0.3658 | -0.0828 | -4 | 16 | 72 |
| C16 | -0.0169 | -0.3707 | -0.0534 | -12 | -6 | 10 |
| H17 | -0.0976 | -0.1865 | 0.1486 | 12 | 1 | -26 |
| H18 | -0.2277 | 0.0067 | 0.1145 | 2 | 3 | 2 |
| H19 | -0.1664 | -0.0177 | -0.1886 | -1 | 0 | 0 |
| H20 | -0.3675 | 0.1505 | -0.0235 | 6 | -1 | -12 |
| H21 | -0.3583 | 0.1443 | -0.2061 | 2 | 4 | 3 |
| H22 | -0.1192 | 0.2257 | -0.1908 | 4 | 4 | -12 |
| H23 | -0.0475 | 0.3671 | 0.2219 | -1 | -1 | 2 |
| H24 | 0.1844 | 0.3618 | 0.3101 | -6 | -12 | -21 |
| H25 | 0.3593 | 0.2318 | 0.1912 | -5 | 0 | -6 |
| H26 | 0.2999 | 0.1085 | -0.0150 | -9 | 2 | 13 |
| H27 | 0.0696 | 0.1123 | -0.1011 | 1 | 5 | 4 |
| H28 | -0.0364 | -0.1787 | -0.1533 | 13 | 17 | -21 |
| H29 | 0.1580 | -0.2204 | 0.0905 | -479 | -15 | -2475 |
| H30 | 0.1972 | -0.1471 | -0.0762 | 39 | 24 | 91 |
| H31 | 0.1983 | -0.4393 | -0.0343 | -1 | -10 | -9 |
| H32 | 0.1540 | -0.3669 | -0.1899 | 8 | 18 | 3 |
| H33 | -0.0363 | -0.4091 | 0.0468 | 3 | 7 | -9 |
| H34 | -0.0822 | -0.4214 | -0.1242 | 9 | 0 | 2 |

N/N=C\C(F)F

| atom | x (nm) | y (nm) | z (nm) | Fx (kJ/mol/nm) | Fy (kJ/mol/nm) | Fz (kJ/mol/nm) |
| --- | --- | --- | --- | --- | --- | --- |
| N1 | 0.0748 | -0.0516 | -0.1383 | -23 | 22 | 11 |
| N2 | -0.0251 | 0.0421 | -0.1276 | 79 | -64 | -36 |
| C3 | -0.0639 | 0.0730 | -0.0097 | 2546 | -2566 | -278 |
| C4 | -0.0050 | 0.0159 | 0.1153 | 96 | -55 | -53 |
| F5 | -0.0294 | -0.1187 | 0.1240 | -2 | 1 | 9 |
| F6 | -0.0614 | 0.0739 | 0.2235 | -20 | 11 | 8 |
| H7 | 0.0798 | -0.0833 | -0.2336 | 3 | -9 | -19 |
| H8 | 0.0670 | -0.1293 | -0.0741 | 0 | 1 | 5 |
| H9 | -0.1339 | 0.1430 | -0.0006 | -2664 | 2665 | 339 |
| H10 | 0.1032 | 0.0291 | 0.1205 | -17 | -5 | 13 |

C=C[C@H](C=O)N/C=C\CN

| atom | x (nm) | y (nm) | z (nm) | Fx (kJ/mol/nm) | Fy (kJ/mol/nm) | Fz (kJ/mol/nm) |
| --- | --- | --- | --- | --- | --- | --- |
| C1 | 0.1599 | -0.0268 | 0.2861 | 10 | -285 | 56 |
| C2 | 0.1533 | -0.1063 | 0.1793 | -3 | -3501 | 424 |
| C3 | 0.1399 | -0.0579 | 0.0373 | -46 | -265 | -24 |
| C4 | 0.1821 | 0.0878 | 0.0270 | -16 | 43 | 46 |
| O5 | 0.1058 | 0.1788 | 0.0053 | 8 | -24 | -2 |
| N6 | 0.0069 | -0.0849 | -0.0118 | 6 | 39 | 31 |
| C7 | -0.0114 | -0.0750 | -0.1496 | 34 | -8 | -34 |
| C8 | -0.1196 | -0.0279 | -0.2131 | -13 | 4 | -18 |
| C9 | -0.2406 | 0.0345 | -0.1499 | -4 | 3 | -31 |
| N10 | -0.2096 | 0.0975 | -0.0213 | 22 | 37 | 18 |
| H11 | 0.1660 | -0.0682 | 0.3857 | 1 | 16 | -4 |
| H12 | 0.1584 | 0.0810 | 0.2778 | -10 | 10 | -52 |
| H13 | 0.1521 | -0.2352 | 0.1939 | 28 | 3955 | -443 |
| H14 | 0.2110 | -0.1142 | -0.0245 | -7 | 19 | 7 |
| H15 | 0.2899 | 0.1068 | 0.0417 | 20 | 3 | -5 |
| H16 | -0.0650 | -0.0339 | 0.0387 | 2 | -14 | -6 |
| H17 | 0.0706 | -0.1154 | -0.2081 | -14 | 5 | 12 |
| H18 | -0.1205 | -0.0367 | -0.3209 | 2 | 1 | 18 |
| H19 | -0.3168 | -0.0418 | -0.1316 | -7 | -7 | 3 |
| H20 | -0.2838 | 0.1048 | -0.2219 | 0 | -7 | 5 |
| H21 | -0.1371 | 0.1674 | -0.0335 | -26 | -20 | 5 |
| H22 | -0.2915 | 0.1441 | 0.0154 | 14 | -5 | -6 |

Cc1ccc(CC#Cc2ccccc2)cc1

| atom | x (nm) | y (nm) | z (nm) | Fx (kJ/mol/nm) | Fy (kJ/mol/nm) | Fz (kJ/mol/nm) |
| --- | --- | --- | --- | --- | --- | --- |
| C1 | 0.0781 | 0.4837 | 0.2143 | 0 | -6 | -30 |
| C2 | 0.0026 | 0.3714 | 0.1489 | -41 | -12 | 34 |
| C3 | -0.1160 | 0.3235 | 0.2039 | -30 | 7 | 11 |
| C4 | -0.1846 | 0.2179 | 0.1449 | 54 | 27 | -2 |
| C5 | -0.1364 | 0.1574 | 0.0293 | 55 | -143 | -213 |
| C6 | -0.2129 | 0.0446 | -0.0364 | -12 | -31 | 5 |
| C7 | -0.1296 | -0.0722 | -0.0651 | 2 | -5 | 7 |
| C8 | -0.0596 | -0.1681 | -0.0874 | -34 | 24 | 8 |
| C9 | 0.0221 | -0.2831 | -0.1112 | 14 | -18 | -10 |
| C10 | 0.0211 | -0.3465 | -0.2359 | 27 | -29 | 31 |
| C11 | 0.0995 | -0.4591 | -0.2578 | -16 | 21 | -20 |
| C12 | 0.1797 | -0.5095 | -0.1559 | 3 | -3 | -5 |
| C13 | 0.1815 | -0.4466 | -0.0319 | -9 | 21 | 11 |
| C14 | 0.1034 | -0.3341 | -0.0094 | 9 | -7 | 7 |
| C15 | -0.0176 | 0.2047 | -0.0259 | 1319 | -1504 | -2916 |
| C16 | 0.0506 | 0.3104 | 0.0330 | 159 | -71 | -219 |
| H17 | 0.1449 | 0.5325 | 0.1436 | 4 | 4 | -2 |
| H18 | 0.1386 | 0.4469 | 0.2972 | 7 | -8 | 9 |
| H19 | 0.0099 | 0.5588 | 0.2541 | -3 | -2 | 3 |
| H20 | -0.1553 | 0.3691 | 0.2938 | 1 | 1 | 2 |
| H21 | -0.2765 | 0.1820 | 0.1896 | -5 | -1 | -12 |
| H22 | -0.2956 | 0.0147 | 0.0282 | 3 | 3 | -2 |
| H23 | -0.2574 | 0.0799 | -0.1297 | 8 | 10 | 2 |
| H24 | -0.0415 | -0.3072 | -0.3146 | -19 | 13 | -20 |
| H25 | 0.0979 | -0.5074 | -0.3544 | 1 | 3 | 8 |
| H26 | 0.2404 | -0.5972 | -0.1731 | 7 | -6 | -3 |
| H27 | 0.2437 | -0.4854 | 0.0476 | 6 | 1 | 5 |
| H28 | 0.1043 | -0.2848 | 0.0868 | -3 | -9 | -11 |
| H29 | 0.0300 | 0.1485 | -0.1329 | -1483 | 1714 | 3303 |
| H30 | 0.1426 | 0.3459 | -0.0116 | -17 | 7 | 17 |

CC(=O)N/C=N\CF

| atom | x (nm) | y (nm) | z (nm) | Fx (kJ/mol/nm) | Fy (kJ/mol/nm) | Fz (kJ/mol/nm) |
| --- | --- | --- | --- | --- | --- | --- |
| C1 | 0.1013 | -0.0969 | -0.2183 | 1030 | -1528 | 2920 |
| C2 | 0.1181 | 0.0098 | -0.1133 | 32 | -42 | 44 |
| O3 | 0.2072 | 0.0918 | -0.1171 | -19 | -3 | 3 |
| N4 | 0.0228 | 0.0082 | -0.0132 | 21 | 41 | 16 |
| C5 | 0.0241 | 0.1016 | 0.0894 | -27 | -28 | 10 |
| N6 | -0.0560 | 0.1126 | 0.1871 | 7 | 4 | -12 |
| C7 | -0.1672 | 0.0300 | 0.2130 | 7 | 7 | -19 |
| F8 | -0.1913 | -0.0737 | 0.1200 | -3 | -8 | -1 |
| H9 | 0.1981 | -0.1427 | -0.2366 | 4 | -28 | 63 |
| H10 | 0.0290 | -0.1732 | -0.1902 | 42 | -12 | 46 |
| H11 | 0.0714 | -0.0532 | -0.3032 | -1091 | 1591 | -3087 |
| H12 | -0.0494 | -0.0616 | -0.0134 | -8 | -4 | 0 |
| H13 | 0.1061 | 0.1716 | 0.0804 | 6 | 11 | 0 |
| H14 | -0.1538 | -0.0190 | 0.3092 | 2 | -2 | 16 |
| H15 | -0.2575 | 0.0907 | 0.2136 | -1 | 3 | 4 |

FCC1=NCCO1

| atom | x (nm) | y (nm) | z (nm) | Fx (kJ/mol/nm) | Fy (kJ/mol/nm) | Fz (kJ/mol/nm) |
| --- | --- | --- | --- | --- | --- | --- |
| F1 | 0.0495 | -0.1396 | 0.2466 | 10 | 5 | -5 |
| C2 | -0.0633 | -0.0990 | 0.1781 | -27 | -16 | -22 |
| C3 | -0.0249 | -0.0350 | 0.0491 | 49 | 58 | 33 |
| N4 | -0.0670 | -0.0713 | -0.0649 | 92 | 23 | -339 |
| C5 | -0.0121 | 0.0263 | -0.1603 | 1480 | -1849 | -2561 |
| C6 | 0.0896 | 0.1066 | -0.0779 | 142 | -158 | -139 |
| O7 | 0.0571 | 0.0723 | 0.0587 | 19 | -38 | -22 |
| H8 | -0.1254 | -0.1855 | 0.1573 | 7 | 12 | 4 |
| H9 | -0.1167 | -0.0277 | 0.2407 | -9 | 9 | 13 |
| H10 | -0.0935 | 0.0881 | -0.1980 | 126 | -176 | -267 |
| H11 | 0.0470 | -0.0405 | -0.2698 | -1832 | 2081 | 3313 |
| H12 | 0.0809 | 0.2142 | -0.0887 | -35 | 21 | -27 |
| H13 | 0.1924 | 0.0757 | -0.0964 | -22 | 29 | 19 |